Electron affinities of radicals, computed (gas phase, 298.15 K, ±2 kJ/mol)

radical	anion	electron affinity (kJ/mol)
CC[C](C#N)CCCO	CC[C-](C#N)CCCO	135.7
COC(CN)=N[CH]C#N	COC(CN)=N[CH-]C#N	152.5
COC(C[NH])=NCC#N	COC(C[NH-])=NCC#N	154.9
CCC(C#N)CCC[O]	CCC(C#N)CCC[O-]	229.4
CC(C)(C)C#CCN(C[O])c1nnno1	CC(C)(C)C#CCN(C[O-])c1nnno1	307.2